Distorted molecules, computed positions (Å) and forces (eV/Å, ±0.009). Atoms in the order of the SMILES, hydrogens last

N#Cc1ccc(CC(=N)C(F)F)cc1:

Energy above the relaxed shape: 8.211 eV

N1: at (0.526, 0.123, -5.480); force (-0.020, 0.097, -0.389)
C2: at (0.359, 0.279, -4.349); force (-0.312, -0.150, 2.257)
C3: at (0.243, 0.352, -2.851); force (-2.057, 0.471, -2.631)
C4: at (1.380, 0.296, -2.153); force (-0.305, -0.098, 6.192)
C5: at (1.386, 0.322, -0.691); force (-6.888, 0.951, -2.980)
C6: at (0.025, 0.505, -0.054); force (-0.555, -0.068, -1.908)
C7: at (-0.201, 0.503, 1.395); force (8.076, -0.664, -1.673)
C8: at (-0.272, -0.801, 1.949); force (-0.550, 13.422, 11.174)
N9: at (-0.214, -1.776, 1.436); force (0.507, -16.382, -0.687)
C10: at (-0.254, -0.755, 3.543); force (-4.509, -2.332, -1.272)
F11: at (0.806, -0.311, 4.071); force (3.019, 2.632, 1.090)
F12: at (-1.421, -0.016, 3.976); force (1.879, -0.507, -0.574)
C13: at (-1.227, 0.555, -0.770); force (34.037, -3.502, -14.059)
C14: at (-0.991, 0.514, -2.237); force (-3.662, -0.067, 0.481)
H15: at (2.241, 0.071, -2.590); force (3.552, -0.500, -1.964)
H16: at (2.218, 0.324, -0.110); force (2.292, -0.155, 1.462)
H17: at (0.801, 0.904, 1.824); force (-1.276, -0.492, -0.231)
H18: at (-0.819, 1.105, 1.793); force (-5.028, 4.432, 2.160)
H19: at (-0.206, -1.747, 0.543); force (0.155, -0.142, -7.751)
H20: at (-0.358, -1.744, 3.981); force (-0.726, -0.338, -0.501)
H21: at (-1.950, 0.637, -0.550); force (-29.634, 3.382, 10.177)
H22: at (-1.931, 0.545, -2.953); force (2.006, 0.011, 1.627)

C[S@](=O)C1C=COC=C1:

Energy above the relaxed shape: 9.046 eV

C1: at (-1.098, -1.739, -0.174); force (6.290, -0.803, -5.730)
S2: at (-1.867, -0.557, 0.623); force (10.790, -1.478, 12.472)
O3: at (-3.016, -0.189, 0.111); force (-12.340, 4.210, -7.243)
C4: at (-0.650, 0.791, 0.662); force (5.681, -5.137, -4.922)
C5: at (-0.300, 1.177, -0.758); force (1.841, -1.320, -1.433)
C6: at (0.895, 0.857, -1.321); force (3.110, -0.377, -4.734)
O7: at (2.205, 0.312, -0.670); force (-5.098, 2.239, -6.121)
C8: at (1.804, 0.166, 0.528); force (21.748, -4.573, -8.432)
C9: at (0.959, 0.316, 1.222); force (-24.657, 5.023, 17.653)
H10: at (-0.108, -2.278, 0.157); force (-1.541, 2.065, 0.035)
H11: at (-0.901, -1.363, -1.319); force (-0.359, -1.186, 2.226)
H12: at (-1.679, -2.557, -0.195); force (-2.753, -2.575, -0.350)
H13: at (-0.942, 1.599, 1.086); force (-2.429, 4.702, 3.642)
H14: at (-1.002, 1.395, -1.568); force (-0.228, 0.350, 0.629)
H15: at (1.238, 0.907, -2.658); force (-1.494, 0.078, 4.566)
H16: at (2.761, -0.119, 0.973); force (0.089, -0.199, 1.163)
H17: at (0.802, 0.420, 2.439); force (1.349, -1.020, -3.421)

C#CCCC(=O)C[C@H](O)[N+](=O)[O-]:

Energy above the relaxed shape: 0.583 eV

C1: at (-0.939, -1.751, 1.778); force (-0.003, 0.002, 0.001)
C2: at (-0.444, -0.699, 2.094); force (0.346, 0.198, -0.293)
C3: at (0.176, 0.595, 2.376); force (0.540, 0.940, -0.121)
C4: at (1.250, 1.089, 1.319); force (-2.848, -9.125, -2.028)
C5: at (0.516, 0.999, -0.052); force (0.632, 1.107, 0.780)
O6: at (-0.261, 1.892, -0.326); force (-0.249, -0.093, -0.247)
C7: at (0.843, -0.119, -1.018); force (0.034, -0.072, 0.274)
C8: at (-0.147, -0.289, -2.163); force (-0.041, -0.005, 0.021)
O9: at (-0.494, 0.855, -2.816); force (0.002, 0.000, 0.001)
N10: at (-1.386, -0.989, -1.573); force (0.009, -0.038, 0.003)
O11: at (-1.252, -2.184, -1.338); force (-0.005, 0.035, -0.004)
O12: at (-2.376, -0.324, -1.357); force (-0.013, 0.002, 0.003)
H13: at (-1.394, -2.666, 1.486); force (-0.014, -0.002, 0.013)
H14: at (0.662, 0.576, 3.350); force (-0.071, -0.033, 0.062)
H15: at (-0.597, 1.364, 2.405); force (-0.089, -0.054, 0.100)
H16: at (1.593, 1.964, 1.499); force (2.194, 5.729, 1.210)
H17: at (2.022, 0.252, 1.293); force (-0.437, 1.402, 0.200)
H18: at (0.941, -1.054, -0.467); force (0.015, -0.024, -0.017)
H19: at (1.824, 0.109, -1.443); force (-0.009, 0.020, 0.023)
H20: at (0.220, -1.017, -2.881); force (0.011, 0.015, 0.014)
H21: at (-0.707, 1.515, -2.138); force (-0.003, -0.002, 0.005)

CC(=O)O/C=C/C=C\C1CCC1:

Energy above the relaxed shape: 1.981 eV

C1: at (0.927, 5.356, -0.181); force (-3.832, -0.242, 9.395)
C2: at (-0.299, 4.318, 0.197); force (-0.058, 5.835, -2.964)
O3: at (-1.452, 4.704, 0.253); force (0.921, -0.490, 0.808)
O4: at (0.078, 3.102, 0.090); force (2.907, -0.847, -0.056)
C5: at (-0.846, 2.179, 0.223); force (-0.554, -3.582, 0.216)
C6: at (-0.504, 0.874, 0.134); force (-0.448, 1.272, -0.008)
C7: at (-1.446, -0.175, 0.338); force (1.355, -1.463, -0.499)
C8: at (-1.188, -1.507, 0.264); force (-1.527, 1.371, 0.282)
C9: at (0.062, -2.143, -0.010); force (3.673, -1.015, -0.885)
C10: at (0.584, -3.341, 0.955); force (-1.316, 1.439, -1.495)
C11: at (1.140, -4.002, -0.257); force (-0.053, -2.819, -1.300)
C12: at (0.188, -3.256, -1.150); force (-1.472, 0.745, 0.882)
H13: at (1.426, 5.164, -0.968); force (3.304, -1.896, -5.594)
H14: at (1.601, 5.214, 0.785); force (-0.909, 0.552, -2.114)
H15: at (0.557, 6.380, -0.172); force (-0.188, -0.274, 0.034)
H16: at (-1.803, 2.544, 0.425); force (-1.360, 0.282, 0.312)
H17: at (0.492, 0.632, -0.134); force (0.845, -0.124, -0.044)
H18: at (-2.423, 0.107, 0.524); force (-1.868, 0.561, 0.454)
H19: at (-2.057, -2.145, 0.432); force (0.275, -0.121, -0.038)
H20: at (0.988, -1.432, -0.210); force (-1.992, -1.118, 0.665)
H21: at (-0.277, -3.882, 1.324); force (-0.036, -0.017, 0.322)
H22: at (1.274, -3.056, 1.673); force (0.965, 0.447, 1.730)
H23: at (1.024, -5.120, -0.293); force (0.348, 0.950, 0.067)
H24: at (2.155, -3.761, -0.539); force (0.302, 0.165, 0.385)
H25: at (-0.765, -3.710, -1.375); force (-0.564, -0.638, 0.896)
H26: at (0.433, -3.007, -2.132); force (1.281, 1.027, -1.447)

O=C(Cc1ccc([N+](=O)[O-])cc1)C[C@H](O)[SiH3]:

Energy above the relaxed shape: 1.970 eV

O1: at (2.241, -1.574, -0.822); force (-0.026, 0.030, -0.011)
C2: at (1.244, -0.940, -1.100); force (0.036, -0.043, 0.028)
C3: at (1.335, 0.528, -1.482); force (-0.025, 0.015, -0.019)
C4: at (0.783, 1.390, -0.376); force (-0.124, 0.038, -0.137)
C5: at (-0.381, 2.136, -0.558); force (-0.117, 0.019, -0.153)
C6: at (-0.902, 2.907, 0.474); force (0.486, -0.696, -0.932)
C7: at (-0.238, 2.915, 1.689); force (-0.904, -0.496, -2.931)
N8: at (-0.903, 3.726, 2.574); force (10.967, -3.786, 10.334)
O9: at (-0.185, 3.707, 3.852); force (-1.688, -0.340, -4.044)
O10: at (-1.804, 4.358, 2.568); force (-8.726, 5.140, -2.657)
C11: at (0.920, 2.185, 1.905); force (0.343, -0.063, 0.473)
C12: at (1.426, 1.422, 0.864); force (-0.132, 0.156, 0.127)
C13: at (-0.136, -1.554, -1.060); force (-0.004, -0.016, 0.021)
C14: at (-0.124, -2.999, -0.581); force (0.016, 0.007, -0.005)
O15: at (0.630, -3.824, -1.467); force (-0.035, -0.004, 0.002)
Si16: at (-1.852, -3.750, -0.491); force (-0.011, -0.013, -0.006)
H17: at (2.384, 0.755, -1.663); force (0.010, 0.006, 0.006)
H18: at (0.771, 0.697, -2.399); force (0.004, 0.000, 0.016)
H19: at (-0.885, 2.117, -1.515); force (0.020, -0.027, -0.031)
H20: at (-1.798, 3.493, 0.349); force (-0.033, 0.008, -0.026)
H21: at (1.403, 2.222, 2.870); force (-0.072, 0.030, -0.064)
H22: at (2.328, 0.844, 1.012); force (-0.012, 0.016, 0.032)
H23: at (-0.767, -0.926, -0.421); force (0.000, -0.006, -0.004)
H24: at (-0.558, -1.492, -2.068); force (-0.006, 0.007, -0.023)
H25: at (0.320, -3.024, 0.422); force (-0.006, 0.006, -0.005)
H26: at (1.544, -3.529, -1.396); force (0.032, 0.004, 0.003)
H27: at (-2.487, -3.674, -1.822); force (0.009, 0.000, 0.009)
H28: at (-1.771, -5.150, -0.044); force (-0.003, 0.004, 0.002)
H29: at (-2.656, -2.963, 0.469); force (0.000, 0.006, -0.004)

O=C(O)/C=C/C=C/C=C/Cc1ccccc1:

Energy above the relaxed shape: 0.704 eV

O1: at (-1.310, 5.818, 2.506); force (-2.372, 2.778, -1.423)
C2: at (-0.540, 5.140, 3.041); force (3.180, -4.884, 1.275)
O3: at (0.113, 5.390, 4.211); force (-1.061, 2.245, -0.314)
C4: at (-0.120, 3.745, 2.583); force (1.305, 1.655, 3.228)
C5: at (-0.644, 3.218, 1.532); force (-1.781, -1.288, -3.412)
C6: at (-0.357, 1.895, 0.979); force (0.436, -0.289, -0.057)
C7: at (-0.929, 1.443, -0.182); force (2.130, -0.904, 2.563)
C8: at (-0.605, 0.137, -0.710); force (0.096, 0.676, 0.721)
C9: at (-1.184, -0.320, -1.796); force (-1.086, -0.495, -2.286)
C10: at (-0.914, -1.658, -2.494); force (-1.701, 0.037, 1.669)
C11: at (0.049, -2.516, -1.738); force (1.769, -0.085, -0.495)
C12: at (1.421, -2.391, -2.075); force (-0.590, -2.116, 2.076)
C13: at (2.366, -3.197, -1.385); force (0.384, 1.075, -0.904)
C14: at (1.979, -4.063, -0.373); force (0.968, -0.025, -0.292)
C15: at (0.652, -4.162, -0.064); force (-1.100, -0.653, 1.348)
C16: at (-0.297, -3.417, -0.713); force (-0.413, 1.368, -1.386)
H17: at (-0.203, 6.319, 4.384); force (0.645, -1.079, 0.369)
H18: at (0.586, 3.194, 3.221); force (-0.289, 0.419, -0.326)
H19: at (-1.372, 3.822, 0.964); force (0.330, -0.280, 0.275)
H20: at (0.413, 1.276, 1.528); force (-0.994, 0.622, -0.750)
H21: at (-1.633, 2.026, -0.664); force (-1.306, 1.120, -0.992)
H22: at (0.112, -0.461, -0.187); force (0.347, -0.217, 0.306)
H23: at (-1.901, 0.349, -2.327); force (0.485, -0.597, 0.417)
H24: at (-1.888, -2.205, -2.568); force (0.614, 0.477, -0.096)
H25: at (-0.598, -1.433, -3.489); force (0.383, -0.094, -0.694)
H26: at (1.731, -1.749, -2.842); force (0.375, 0.833, -0.908)
H27: at (3.429, -3.086, -1.654); force (-0.619, -0.180, 0.205)
H28: at (2.705, -4.665, 0.163); force (-0.023, 0.147, -0.136)
H29: at (0.307, -4.792, 0.760); force (0.290, 0.050, -0.352)
H30: at (-1.340, -3.458, -0.479); force (-0.401, -0.316, 0.365)